**Bond lengths and angles of CC(=O)NCCO[C@@H]1C[C@@H](N(C)c2ccco2)[C@H](C(N)=O)C1, computed (gas phase, atoms numbered as in the SMILES, hydrogens last)**

bond	length (Å)
C1-C2	1.509
C2=O3	1.223
C2-N4	1.357
N4-C5	1.444
C5-C6	1.508
C6-O7	1.421
O7-C8	1.420
C8-C9	1.518
C9-C10	1.531
C10-N11	1.459
N11-C12	1.462
N11-C13	1.392
C13:C14	1.361
C14:C15	1.437
C15:C16	1.350
C16:O17	1.371
C10-C18	1.553
C18-C19	1.517
C19-N20	1.353
C19=O21	1.222
C18-C22	1.536
C22-C8	1.533
O17:C13	1.357
C1-H23	1.088
C1-H24	1.087
C1-H25	1.089
N4-H26	1.010
C5-H27	1.093
C5-H28	1.089
C6-H29	1.094
C6-H30	1.095
C8-H31	1.093
C9-H32	1.092
C9-H33	1.088
C10-H34	1.089
C12-H35	1.085
C12-H36	1.094
C12-H37	1.087
C14-H38	1.075
C15-H39	1.075
C16-H40	1.073
C18-H41	1.090
N20-H42	1.004
N20-H43	1.008
C22-H44	1.090
C22-H45	1.088

angle	value (degrees)
C1-C2-O3	121.9
C1-C2-N4	115.3
O3-C2-N4	122.9
C2-N4-C5	121.2
N4-C5-C6	111.2
C5-C6-O7	108.7
C6-O7-C8	113.2
O7-C8-C9	107.1
O7-C8-C22	110.0
C9-C8-C22	103.5
C8-C9-C10	101.8
C9-C10-N11	118.4
C9-C10-C18	104.0
N11-C10-C18	112.6